Tautomers, calculated (gas phase, 298.15 K, from a machine-learned potential, ±1.5 kJ/mol):

tautomer A: tautomer B, ΔH (A to B) (kJ/mol), ΔG (A to B) (kJ/mol)
- O=C1C=NCC(=S)C1: Oc1cncc(S)c1, -94, -94
- O=C1C=NC=C(S)C1: Oc1cncc(S)c1, -82, -80
- O=C1CN=CC(=S)C1: Oc1cncc(S)c1, -87, -87
- O=C1C=NCC(S)=C1: Oc1cncc(S)c1, -64, -63
- NC(O)=C1N=CC=N1: NC(=O)c1ncc[nH]1, -82, -83
- N=C(O)c1ncc[nH]1: NC(=O)c1ncc[nH]1, -52, -54
- NC(=O)C1N=CC=N1: NC(=O)c1ncc[nH]1, -110, -110
- N=C(O)C1N=CC=N1: NC(=O)c1ncc[nH]1, -161, -161
- C=C(O)NCCl: CC(=O)NCCl, -89, -90
- CC(O)=NCCl: CC(=O)NCCl, -48, -47
- NCCC(O)=CO: NCCC(=O)CO, -28, -31
- NCCC(O)C=O: NCCC(=O)CO, -16, -18
- NCC=C(O)CO: NCCC(=O)CO, -38, -40
- N#CCCC=C(O)O: N#CCCCC(=O)O, -107, -104
- C#CC=C(O)C(O)CO: C#CCC(O)C(O)C=O, -18, -20
- C#CCC(O)C(O)=CO: C#CCC(O)C(O)C=O, -26, -25
- C#CCC(=O)C(O)CO: C#CCC(O)C(O)C=O, 9, 10
- C#CCC(O)=C(O)CO: C#CCC(O)C(O)C=O, -37, -36
- O=CC1C=CCC(=O)C1: O=CC1CC=CC(=O)C1, -14, -13
- O=CC1=CCC=C(O)C1: O=CC1CC=CC(=O)C1, -20, -21
- O=CC1=CC(O)=CCC1: O=CC1CC=CC(=O)C1, -25, -26
- O=CC1=CCCC(O)=C1: O=CC1CC=CC(=O)C1, -17, -19
- CSc1nnn[nH]1: CSc1nn[nH]n1, -1, -1